# Isomers, calculated (gas phase, 298.15 K)

## C5H8OS2 (±0.016 eV)

isomer: relative enthalpy (eV)
CS/C=C\[C@@H](S)C=O: 0.914
C=CCC(=S)[S@@](C)=O: 1.882
CC(=O)[C@@H]1CSCS1: 0.000
C[S@@](=O)CC=C=CS: 2.320
C1SC[C@@H]([C@H]2CO2)S1: 1.189
C[S@@](=O)C1=C[C@@H](S)C1: 2.277

## C13H24O2S2 (±0.03 eV)

CC[C@@]1(C)CCO[C@@H]2CSCS[C@@H](OC)C[C@@H]21: 0.337
CC[C@@]1(S)SCCCC[C@@H](CCO)[C@@H]1C(C)=O: 0.000

## C5H10ClNOS (±0.008 eV)

CN(/C=C/[S@@](C)=O)CCl: 0.000
CN(/C=C\[S@@](C)=O)CCl: 0.215

## C9H11F3O (±0.01 eV)

C#C[C@H]1CC[C@@H](OC(F)(F)F)CC1: 0.002
C#C[C@H]1CC[C@H](OC(F)(F)F)CC1: 0.000

## C6H12N2O2S (±0.009 eV)

CN(/C=C/[S@@](C)=O)CC(N)=O: 0.000
CN(/C=C\[S@@](C)=O)CC(N)=O: 0.009

## C12H16F3NO4 (±0.013 eV)

C#C[C@@H]1C[C@@H](C(=O)OC)[C@@H](C)[C@](N)(OC(F)(F)F)CO1: 0.000
C#C[C@@H]1C[C@@H](C(=O)OC)[C@@H](C)[C@@](N)(OC(F)(F)F)CO1: 0.111
C#C[C@@H]1C[C@H](C(=O)OC)[C@H](C)[C@@](N)(OC(F)(F)F)CO1: 0.018
C#C[C@@H]1C[C@H](C(=O)OC)[C@@H](C)[C@](N)(OC(F)(F)F)CO1: 0.049

## C5H10FNO (±0.008 eV)

COC[C@@H]1N[C@H]1CF: 0.000
COC[C@@H]1N[C@@H]1CF: 0.070

## C19H26N2O2S (±0.015 eV)

CO[C@@H]1C[C@@H](NO)C[C@](Sc2ccc3ncccc3c2)(C(C)C)C1: 0.121
CO[C@@H]1C[C@H](NO)C[C@](Sc2ccc3ncccc3c2)(C(C)C)C1: 0.000
CO[C@@H]1C[C@H](NO)C[C@@](Sc2ccc3ncccc3c2)(C(C)C)C1: 0.088